# Computed electron affinities of radicals (gas phase, 298.15 K, from a machine-learned potential, ±2 kJ/mol)

| radical | anion | electron affinity (kJ/mol) |
| --- | --- | --- |
| [NH]c1cc2cccc(C3CC3)c2[nH]1 | [NH-]c1cc2cccc(C3CC3)c2[nH]1 | 158.4 |
| [NH]c1cc2cccc(CO)c2[nH]1 | [NH-]c1cc2cccc(CO)c2[nH]1 | 168.1 |
| [NH]c1cc2cccc(Cl)c2[nH]1 | [NH-]c1cc2cccc(Cl)c2[nH]1 | 183.7 |
| NC1=Cc2cccc(C3CC3)c2[N]1 | Nc1cc2cccc(C3CC3)c2[n-]1 | 212.0 |
| NC1=Cc2cccc(CO)c2[N]1 | Nc1cc2cccc(CO)c2[n-]1 | 234.3 |
| NC1=Cc2cccc(Cl)c2[N]1 | Nc1cc2cccc(Cl)c2[n-]1 | 234.8 |